Geometry of CC(C)(C)CNC(=O)NCC(C)(C)C, C11H24N2O (computed, gas phase, Å, at the energy minimum)

Rotational constants (GHz): 1.834, 0.252, 0.247

38
CC(C)(C)CNC(=O)NCC(C)(C)C
H 1.468 -2.690 -4.650
H 2.278 0.208 -3.999
H -0.107 2.818 4.198
C 0.030 0.171 3.488
H 0.412 2.711 2.518
C 0.999 -1.283 -3.073
H 0.872 -0.241 -4.966
H 0.667 0.804 -3.563
C -2.229 1.083 4.035
H 1.646 -3.353 -3.024
N -0.491 0.985 0.664
C 1.219 -0.054 -3.949
C -0.445 2.603 3.183
C -1.527 0.920 1.675
H 2.586 -0.802 -1.697
H -1.955 -0.081 1.628
H -0.369 -0.842 3.434
H 1.241 0.999 -1.062
N 0.847 0.080 -0.979
H 2.859 -2.239 -3.663
H -1.190 3.355 2.912
H -0.853 -1.840 -4.036
H -2.662 0.082 3.991
C -1.029 1.197 3.099
H -1.067 -0.807 -2.619
O -0.377 -1.273 0.384
H -1.931 1.277 5.066
H 1.369 -1.902 -1.040
C -0.033 -0.153 0.047
H -0.662 -2.507 -2.406
C -0.485 -1.632 -3.030
H 0.378 0.354 4.506
C 1.791 -2.461 -3.634
H -0.338 1.862 0.201
C 1.515 -1.015 -1.654
H -3.006 1.802 3.769
H -2.311 1.639 1.425
H 0.890 0.226 2.820